**Enthalpies of isomers, calculated (gas phase, 298.15 K, machine-learned potential, ±1.7 kJ/mol)**

C8H8O2:

isomer,relative enthalpy (kJ/mol)
CC#CC#CCCC(=O)O,0
OCCC#Cc1ccco1,2
C#C/C=C/C(=C)C(=O)OC,15
OCC#CCc1ccco1,21
CC#CC#CCC(=O)OC,55

C5H9NO3:

isomer,relative enthalpy (kJ/mol)
COC(=O)[C@H]1C[C@H]1NO,0
CC(=O)N[C@H]1CCOO1,6

C13H18F3N3O4:

isomer,relative enthalpy (kJ/mol)
CON(c1oncc1N(C)CC(=O)O)[C@H](C)C/C=C/C(F)(F)F,0
CON(c1oncc1N(C)CC(=O)O)[C@H](C)C/C=C\C(F)(F)F,10